Enthalpies of isomers of C9H8F7N3O4S, calculated (isolated molecules, 298.15 K, machine-learned potential, ±1.4 kJ/mol)

| isomer | relative enthalpy (kJ/mol) |
| --- | --- |
| O=S(=O)([C@@H]1OCC[C@@H]1OC(F)(F)F)C(F)(F)c1nncn1C(F)F | 14.8 |
| O=S(=O)([C@@H]1OCC[C@H]1OC(F)(F)F)C(F)(F)c1nncn1C(F)F | 0.0 |